Reaction energies (calculated, gas phase, 298.15 K, from a machine-learned potential, ±0.03 eV):

reaction,heat of reaction (eV)
COC(O)(CC1CCC1)C1CC2CNCCC2N1 -> O=C(CC1CCC1)C1CC2CNCCC2N1 + CO (methanol),0.119
C=C (ethylene) + CCC1C2C(CC(=O)O)C12 -> C=CCC1C2C(CC(=O)O)C12 + C (methane),-0.194
CCCC1CCCC(C(=O)O)C1 -> O=C(O)C1CCCC(C2CC2)C1 + [H][H] (hydrogen),1.528
O=C1CC(Cl)(c2ccc([N+](=O)[O-])cc2)C(=O)O1 -> O=C1C=C(c2ccc([N+](=O)[O-])cc2)C(=O)O1 + Cl (hydrogen chloride),0.162
CN(C)CNC(=O)OCC(N)=O -> CN(C)CNC(=O)OCC#N + O (water),0.961
COCCC(Br)CC(N)=O -> COCC=CCC(N)=O + Br (hydrogen bromide),0.820
ClCc1cnnnc1 + Cl (hydrogen chloride) -> Cc1cnnnc1 + ClCl (chlorine),1.057
N#CC1CC(Cl)CC(C#N)N1 + Cl (hydrogen chloride) -> N#CC1CCCC(C#N)N1 + ClCl (chlorine),1.269